**Calculated geometry and vibrations (isolated molecules, Å, at the energy minimum)**

O=C(O)/C=C\COC(F)(F)F, C5H5F3O3

16
C5H5F3O3
C 1.37 0.59 1.28
H -0.56 -1.07 -0.07
F -1.56 -1.95 -2.15
H -0.96 0.61 -0.41
C 0.32 0.56 2.31
C -1.06 -0.80 -2.62
H 1.93 0.30 -0.71
C -0.20 -0.16 -0.54
H 0.04 0.87 4.12
O 0.79 0.92 3.51
F -0.72 -0.98 -3.88
H 2.36 0.89 1.59
O -0.83 0.25 2.12
F -2.06 0.09 -2.58
O 0.02 -0.40 -1.95
C 1.12 0.27 0.01

Harmonic vibrations (cm^-1): 26, 29, 86, 87, 150, 196, 284, 342, 349, 440, 460, 544, 594, 617, 627, 671, 690, 744, 828, 895, 905, 980, 1045, 1066, 1094, 1175, 1196, 1231, 1270, 1276, 1311, 1343, 1401, 1467, 1491, 1703, 1789, 3077, 3127, 3187, 3221, 3774
Zero-point energy: 66.9 kcal/mol
Entropy at 298.15 K (vibrations below 60 cm^-1 counted as 60): 429.4 J/(mol K)
Rotational constants (GHz): 3.112, 0.432, 0.407

C#Cc1c(Br)ccc2cnc(O)nc12, C10H5BrN2O

19
C10H5BrN2O
H -1.17 0.07 -3.00
C -0.75 0.65 0.84
C -1.99 0.96 -1.25
Br -3.15 2.16 1.03
C 2.14 -1.31 0.05
C 1.06 -1.07 -1.91
H 0.99 -1.26 -2.97
H -0.33 1.19 4.47
C -1.83 1.16 0.14
C -1.06 0.23 -1.94
N 2.09 -1.57 -1.28
C -0.59 0.86 2.24
H -2.86 1.38 -1.74
C -0.45 1.03 3.43
N 1.29 -0.62 0.77
C 0.06 -0.31 -1.27
H 3.12 -1.59 1.59
O 3.20 -1.84 0.67
C 0.22 -0.11 0.12

Harmonic vibrations (cm^-1): 58, 98, 117, 140, 160, 246, 262, 285, 319, 392, 425, 453, 486, 526, 570, 571, 578, 615, 642, 642, 660, 726, 767, 789, 804, 838, 888, 968, 976, 990, 1073, 1152, 1187, 1218, 1246, 1322, 1343, 1390, 1409, 1469, 1491, 1517, 1607, 1627, 1653, 2170, 3156, 3188, 3220, 3462, 3792
Zero-point energy: 79.6 kcal/mol
Entropy at 298.15 K (vibrations below 60 cm^-1 counted as 60): 445.9 J/(mol K)
Rotational constants (GHz): 1.198, 0.311, 0.247

O=C(CC1CCC1)C[C@H](O)C(F)(F)F, C9H13F3O2

27
C9H13F3O2
C 1.48 -1.81 -0.06
F -3.66 0.21 2.31
O -1.45 1.80 2.78
C 1.59 -0.50 -0.88
H -0.56 1.44 2.66
H 0.45 -2.17 -0.05
C 1.92 -1.37 -2.12
F -1.96 -0.59 1.26
C -1.12 2.05 0.37
H 2.47 0.06 -0.56
F -3.50 0.47 0.18
H -1.65 2.01 -0.58
C -2.07 1.77 1.53
H 2.66 -1.00 -2.82
H -0.51 -0.14 -1.24
H 2.04 -3.52 -1.43
O 0.74 0.94 1.36
C 0.39 0.42 -0.95
H 1.01 -1.62 -2.66
C 2.31 -2.51 -1.15
H 0.52 1.19 -1.71
H 3.37 -2.47 -0.92
C 0.08 1.10 0.35
H -2.86 2.53 1.53
H -0.72 3.06 0.50
C -2.81 0.45 1.33
H 1.86 -1.79 0.96

Harmonic vibrations (cm^-1): 20, 40, 47, 86, 96, 112, 176, 221, 230, 242, 289, 329, 347, 408, 429, 480, 511, 548, 576, 592, 635, 655, 748, 776, 786, 818, 839, 900, 911, 929, 939, 968, 990, 1017, 1049, 1089, 1121, 1149, 1161, 1172, 1202, 1207, 1224, 1244, 1259, 1260, 1269, 1282, 1287, 1301, 1315, 1347, 1390, 1421, 1430, 1447, 1468, 1482, 1484, 1492, 1519, 1751, 3010, 3044, 3050, 3054, 3063, 3070, 3073, 3078, 3114, 3125, 3127, 3139, 3674
Zero-point energy: 136.0 kcal/mol
Entropy at 298.15 K (vibrations below 60 cm^-1 counted as 60): 493.2 J/(mol K)
Rotational constants (GHz): 1.283, 0.364, 0.340

CS[C@H]1Cc2c([nH]c(OCC#N)c2OC(F)(F)F)N1, C10H10F3N3O2S

29
C10H10F3N3O2S
C 0.30 -3.49 0.28
C -0.97 2.58 -1.10
H -1.05 3.42 -1.80
N -1.54 1.36 -1.73
C 2.69 -0.30 1.27
S -1.91 3.14 0.34
C 0.50 0.76 -0.79
H -2.51 1.24 -1.46
C 1.24 -0.42 -0.53
C -0.68 0.34 -1.31
H -2.16 2.06 2.41
C 0.53 2.25 -0.79
H -1.97 0.85 1.13
O 0.74 -2.83 -0.90
H 0.68 -4.51 0.22
C -1.17 -3.53 0.34
F 3.97 -0.42 1.56
O 2.54 -0.54 -0.05
H -1.48 -1.59 -1.73
N -2.32 -3.52 0.33
H 1.17 2.65 -1.58
C 0.48 -1.49 -0.91
F 2.29 0.92 1.62
H -0.55 1.72 1.75
H 0.69 -3.01 1.17
N -0.72 -1.01 -1.42
F 2.00 -1.17 2.02
C -1.60 1.81 1.51
H 0.83 2.71 0.15

Harmonic vibrations (cm^-1): 18, 32, 36, 52, 67, 72, 104, 122, 152, 169, 194, 211, 215, 226, 275, 306, 339, 347, 360, 385, 408, 428, 457, 533, 563, 584, 611, 635, 646, 656, 666, 706, 724, 742, 745, 805, 835, 900, 915, 926, 950, 978, 982, 1014, 1038, 1050, 1064, 1129, 1177, 1194, 1223, 1235, 1258, 1265, 1297, 1302, 1311, 1315, 1353, 1365, 1390, 1422, 1474, 1481, 1482, 1491, 1509, 1574, 1619, 1670, 2294, 3045, 3047, 3086, 3098, 3105, 3137, 3146, 3148, 3520, 3668
Zero-point energy: 128.8 kcal/mol
Entropy at 298.15 K (vibrations below 60 cm^-1 counted as 60): 582.3 J/(mol K)
Rotational constants (GHz): 0.409, 0.293, 0.212

CCc1ccncc1[C@H](O)c1nocc1N(C)C, C13H17N3O2

35
C13H17N3O2
C -1.78 -0.72 0.37
H 1.44 0.95 4.25
C -0.45 0.34 -1.70
H -0.59 3.28 -0.20
C -1.03 2.47 -0.78
N 0.02 1.54 -1.17
N -1.41 -1.71 -1.80
H -1.76 1.97 -0.15
N -0.34 1.21 3.25
H -1.55 2.89 -1.65
H 1.38 3.07 -1.50
C 1.00 2.19 -2.02
H 2.16 -1.00 2.92
H -2.49 -2.44 -0.18
O -2.31 -2.00 0.66
H -2.59 0.02 0.40
H -2.06 1.26 2.13
H 1.25 -2.94 1.54
H 1.83 1.51 -2.20
C -0.22 -0.21 -2.92
C 0.82 0.57 3.44
H 0.58 2.51 -2.98
H 1.72 -1.03 -0.80
C -1.11 0.75 2.27
O -0.78 -1.44 -3.00
C 0.90 -2.17 0.85
C -1.21 -0.68 -1.03
H 0.32 0.11 -3.79
C 0.42 -1.00 1.66
C -0.79 -0.33 1.43
C 1.22 -0.52 2.69
H 2.38 -2.66 -0.66
H 0.08 -2.61 0.28
H 2.89 -1.39 0.47
C 2.04 -1.79 -0.09

Harmonic vibrations (cm^-1): 21, 41, 76, 86, 97, 125, 155, 171, 175, 197, 225, 233, 251, 276, 286, 302, 335, 357, 366, 387, 393, 446, 488, 553, 586, 601, 612, 631, 670, 710, 756, 784, 796, 799, 835, 855, 880, 926, 952, 969, 985, 991, 997, 1051, 1076, 1082, 1091, 1105, 1123, 1151, 1179, 1184, 1190, 1212, 1233, 1248, 1266, 1272, 1281, 1304, 1334, 1344, 1355, 1369, 1412, 1421, 1445, 1447, 1458, 1473, 1489, 1500, 1503, 1503, 1505, 1515, 1519, 1530, 1535, 1612, 1644, 1656, 2959, 2978, 2986, 3040, 3052, 3084, 3100, 3112, 3123, 3134, 3142, 3144, 3157, 3167, 3185, 3283, 3766
Zero-point energy: 182.1 kcal/mol
Entropy at 298.15 K (vibrations below 60 cm^-1 counted as 60): 547.9 J/(mol K)
Rotational constants (GHz): 0.586, 0.376, 0.329

CC(=O)C[C@H](O)C(F)(F)F, C5H7F3O2

17
C5H7F3O2
C 0.32 0.08 -1.40
H 0.02 -1.40 0.10
H 2.25 -0.67 -1.92
F -1.22 -1.28 2.30
O -0.46 1.84 0.85
H 1.24 -0.20 0.50
H -1.77 0.32 0.38
H 1.18 -0.35 -3.31
H -0.51 2.14 -0.06
F 0.30 0.13 2.89
C 0.25 -0.34 0.05
C -0.78 0.48 0.81
F -1.78 0.70 2.94
H 0.93 -1.77 -2.27
C -0.87 0.01 2.25
O -0.31 1.03 -1.82
C 1.22 -0.72 -2.29

Harmonic vibrations (cm^-1): 33, 73, 88, 103, 141, 240, 258, 313, 331, 429, 457, 501, 518, 551, 584, 617, 696, 828, 855, 880, 970, 995, 1103, 1156, 1161, 1200, 1224, 1246, 1285, 1318, 1354, 1396, 1410, 1446, 1473, 1486, 1496, 1764, 3040, 3046, 3052, 3099, 3119, 3169, 3786
Zero-point energy: 77.6 kcal/mol
Entropy at 298.15 K (vibrations below 60 cm^-1 counted as 60): 423.7 J/(mol K)
Rotational constants (GHz): 2.617, 0.747, 0.670